Calculated isomers of C11H18N4O2 (gas phase, 298.15 K, machine-learned potential, ±1.1 kJ/mol):

isomer	relative enthalpy (kJ/mol)
CC(C)[C@H]1[C@@H](C(=O)OC2NCCN2)CN1C#N	5
CC(C)[C@H]1[C@H](C(=O)OC2NCCN2)CN1C#N	0